# Heats of reaction, calculated (gas phase, 298.15 K, ±0.7 kcal/mol)

reaction: type, ΔH (kcal/mol), ΔG (kcal/mol)
- C=CO[Si](C)(C)C + ClCl -> C=CO[Si](C)(C)CCl + Cl: chlorination of a saturated carbon, -25.0, -24.7
- C=CO[Si](C)(C)C + C=CC=C -> C[Si](C)(C)OC1CC=CCC1: Diels-Alder reaction with 1,3-butadiene, -39.0, -24.0
- CC(=O)CC=CO[Si](C)(C)C + ClCl -> CC(=O)CC=CO[Si](C)(C)CCl + Cl: chlorination of a saturated carbon, -25.6, -24.8
- CC(=O)CC=CO[Si](C)(C)C + CN -> CN=C(C)CC=CO[Si](C)(C)C + O: imine formation with methylamine, -0.1, 1.0